Isomers, computed (gas phase, 298.15 K):

C8H17NO3 (±0.5 kcal/mol)

isomer,ΔH relative to the lowest isomer listed (kcal/mol)
CC(C)(C)COC(=O)[C@H](O)CN,0.0
CC(C)[C@H](O)C(=O)OCN(C)C,10.2
COC(O)(OC)[C@H]1CCCCN1,19.2
CC(C)(NO)O[C@H]1CCCCO1,46.0
CCO[C@H]1CCC[C@@H](NO)[C@@H]1O,47.5
OCC[C@H]1C[C@@H](CCO)[C@H]1NO,66.8

C8H13NO4 (±0.2 kcal/mol)

isomer,ΔH relative to the lowest isomer listed (kcal/mol)
COCCC(=O)O/N=C/CC(C)=O,0.0
COCCC(=O)O/N=C\CC(C)=O,0.4

C7H12O5S (±0.2 kcal/mol)

isomer,ΔH relative to the lowest isomer listed (kcal/mol)
CS(=O)(=O)CC(=O)/C=C(\O)CCO,0.0
CS(=O)(=O)CC(=O)/C=C(/O)CCO,6.7